## Enthalpies of isomers, calculated (gas phase, 298.15 K)

### C7H14N2O3 (±0.5 kcal/mol)

| isomer | enthalpy above the lowest of these (kcal/mol) |
| --- | --- |
| CC(=O)ON1CCO[C@@H](CN)C1 | 58.8 |
| COC/N=C(\CNC(C)=O)OC | 37.9 |
| CC(=O)N[C@@H]1CN(CO)CCO1 | 26.0 |
| COCN(C)C(=O)CNC(C)=O | 17.0 |
| CC(=O)NCOC(=N)CCCO | 15.9 |
| COCCNC(=O)CNC(C)=O | 12.9 |
| CCCNC(=O)[C@@H](N)C(=O)OC | 8.1 |
| CC(=O)C[C@@](N)(O)CNC(C)=O | 0.0 |

### C6H8N6O6 (±0.3 kcal/mol)

| isomer | enthalpy above the lowest of these (kcal/mol) |
| --- | --- |
| O=C(O[C@@H]1OCC[C@@H]1[N+](=O)[O-])n1nnnc1NO | 1.7 |
| O=C(O[C@@H]1OCC[C@H]1[N+](=O)[O-])n1nnnc1NO | 0.0 |

### C12H15NO3 (±0.7 kcal/mol)

| isomer | enthalpy above the lowest of these (kcal/mol) |
| --- | --- |
| CC(=O)COC(=O)c1cccc(N(C)C)c1 | 34.4 |
| CC(=O)c1cccc(C(=O)OCN(C)C)c1 | 29.5 |
| CCCNC(=O)c1cccc(OC(C)=O)c1 | 12.2 |
| COC(=O)CCc1cccc(NC(C)=O)c1 | 10.9 |
| COC(=O)c1cccc(CCNC(C)=O)c1 | 10.1 |
| CC(=O)NCCc1cccc(OC(C)=O)c1 | 8.6 |
| CCCOC(=O)c1cccc(NC(C)=O)c1 | 8.4 |
| CC(=O)Nc1cccc(CCOC(C)=O)c1 | 7.7 |
| CC(C)c1cccc(C(=O)OCC(N)=O)c1 | 6.8 |
| CCc1cccc(C(=O)OCNC(C)=O)c1 | 6.1 |
| CC(C)COC(=O)c1cccc(C(N)=O)c1 | 4.1 |
| CC(C)CNC(=O)c1cccc(C(=O)O)c1 | 0.0 |